Calculated proton affinities (gas phase, 298.15 K, from a machine-learned potential, ±1.9 kJ/mol)

COC(O)CF

ion formed: atom; proton affinity (kJ/mol)
C[OH+]C(O)CF: O; 794.8

COC(O)COC(C)=O

COC(O)COC(C)=[OH+]: O; 870.9
COC(O)C[OH+]C(C)=O: O; 781.1

COC(O)C[N+](=O)[O-]

C[OH+]C(O)C[N+](=O)[O-]: O; 800.9
COC([OH2+])C[N+](=O)[O-]: O; 772.3

COCC(O)CC#N

COCC(O)CC#[NH+]: N; 813.6
C[OH+]CC(O)CC#N: O; 805.9
COCC([OH2+])CC#N: O; 790.9

COCC(O)CC(N)=O

COCC(O)CC(N)=[OH+]: O; 899.6

COCC(O)CC1CC1

COCC([OH2+])CC1CC1: O; 852.1
C[OH+]CC(O)CC1CC1: O; 848.5

COCC(O)CS

COCC([OH2+])CS: O; 837.1
C[OH+]CC(O)CS: O; 836.4
COCC(O)C[SH2+]: S; 832.1

COCC(O)C[N+](=O)[O-]

C[OH+]CC(O)C[N+](=O)[O-]: O; 831.3
COCC([OH2+])C[N+](=O)[O-]: O; 820.6

COCCC(O)C#N

C[OH+]CCC(O)C#N: O; 829.4
COCCC(O)C#[NH+]: N; 795.0

COCCC(O)C=O

C[OH+]CCC(O)C=O: O; 860.7

CP(C)C(O)CCCl

C[PH+](C)C(O)CCCl: P; 949.5
CP(C)C([OH2+])CCCl: O; 825.3

CP(C)CC(N)O

C[PH+](C)CC(N)O: P; 971.2
CP(C)CC([NH3+])O: N; 921.8